Isomers of C6H5F3N2O, calculated (isolated molecules, 298.15 K, ±0.02 eV)

isomer	enthalpy above the lowest of these (eV)
CC(=O)c1nc(C(F)(F)F)c[nH]1	0.000
Nc1cccnc1OC(F)(F)F	0.154
Cc1cncnc1OC(F)(F)F	0.222
CC(=O)n1ccc(C(F)(F)F)n1	0.540
OCc1ccnc(C(F)(F)F)n1	0.621
CC(=O)c1cc(C(F)(F)F)n[nH]1	0.644
OCc1cnc(C(F)(F)F)nc1	0.815
FC(F)(F)COc1cncnc1	1.045
COc1cnc(C(F)(F)F)nc1	1.093
OCc1ccc(C(F)(F)F)nn1	1.584
COc1ccc(C(F)(F)F)nn1	1.640
COc1cc(C(F)(F)F)cnn1	1.650